Molecules relaxed and distorted, calculated positions (bohr). Atoms in the order of the SMILES, hydrogens last

**CC#C[C@@H]1C[C@H]1/C=C/CC(C)=O**

0.0125 hartree higher:
{"atoms": ["C", "C", "C", "C", "C", "C", "C", "C", "C", "C", "C", "O", "H", "H", "H", "H", "H", "H", "H", "H", "H", "H", "H", "H", "H", "H"],
 "positions": [[-5.512, -4.795, -8.112], [-3.995, -3.931, -5.976], [-2.727, -3.225, -4.214], [-1.246, -2.38, -2.099], [-1.824, -3.36, 0.523], [-2.442, -0.679, -0.113], [-0.936, 1.282, 1.003], [0.522, 1.361, 2.941], [2.079, 3.533, 3.846], [4.849, 2.875, 4.202], [6.62, 5.08, 4.538], [5.587, 0.71, 4.233], [-7.399, -3.977, -8.045], [-5.698, -6.842, -8.102], [-4.642, -4.24, -9.893], [0.725, -2.005, -2.482], [-3.37, -4.675, 0.688], [-0.224, -3.723, 1.735], [-4.415, -0.279, -0.47], [-1.065, 3.211, -0.162], [0.665, -0.371, 4.02], [1.923, 5.149, 2.575], [1.416, 4.195, 5.695], [8.465, 4.416, 5.137], [5.86, 6.423, 5.902], [6.801, 6.074, 2.74]]}

Relaxed:
{"atoms": ["C", "C", "C", "C", "C", "C", "C", "C", "C", "C", "C", "O", "H", "H", "H", "H", "H", "H", "H", "H", "H", "H", "H", "H", "H", "H"],
 "positions": [[-5.512, -4.795, -8.112], [-3.995, -3.931, -5.976], [-2.727, -3.225, -4.214], [-1.246, -2.38, -2.099], [-1.824, -3.36, 0.523], [-2.442, -0.679, -0.113], [-0.948, 1.458, 0.897], [0.522, 1.361, 2.941], [2.079, 3.533, 3.846], [4.849, 2.875, 4.202], [6.62, 5.08, 4.538], [5.587, 0.71, 4.233], [-7.399, -3.977, -8.045], [-5.698, -6.842, -8.102], [-4.642, -4.24, -9.893], [0.725, -2.005, -2.482], [-3.37, -4.675, 0.688], [-0.224, -3.723, 1.735], [-4.415, -0.279, -0.47], [-1.065, 3.211, -0.162], [0.665, -0.371, 4.02], [1.923, 5.149, 2.575], [1.416, 4.195, 5.695], [8.465, 4.416, 5.137], [5.86, 6.423, 5.902], [6.801, 6.074, 2.74]]}

**CC(=O)C(=N)C[Si](C)(C)C**

0.0436 hartree higher:
{"atoms": ["C", "C", "O", "C", "N", "C", "Si", "C", "C", "C", "H", "H", "H", "H", "H", "H", "H", "H", "H", "H", "H", "H", "H", "H", "H"],
 "positions": [[-0.407, -1.022, 6.474], [0.737, -1.251, 4.139], [1.451, -3.334, 3.206], [1.134, 1.02, 2.379], [0.736, 3.234, 3.146], [2.493, 0.522, -0.058], [0.042, 0.221, -2.533], [-1.468, 3.21, -3.293], [-2.384, -2.315, -1.615], [1.692, -1.112, -5.592], [-0.738, -2.842, 7.308], [0.531, 0.258, 7.776], [-2.406, -0.211, 6.319], [-0.097, 3.263, 4.89], [3.528, -1.123, 0.011], [3.58, 2.177, -0.605], [-2.331, 4.053, -1.577], [-3.071, 3.049, -4.669], [-0.165, 4.524, -3.973], [-3.855, -2.438, -2.897], [-3.452, -1.5, 0.067], [-1.569, -3.976, -1.105], [0.356, -1.381, -7.133], [2.489, -2.888, -5.278], [3.173, 0.133, -6.152]]}

Relaxed:
{"atoms": ["C", "C", "O", "C", "N", "C", "Si", "C", "C", "C", "H", "H", "H", "H", "H", "H", "H", "H", "H", "H", "H", "H", "H", "H", "H"],
 "positions": [[-0.55, -0.999, 6.549], [0.782, -1.332, 4.051], [1.429, -3.397, 3.306], [1.303, 0.996, 2.449], [0.71, 3.226, 3.173], [2.472, 0.543, -0.062], [0.002, 0.1, -2.617], [-1.496, 3.223, -3.249], [-2.437, -2.211, -1.536], [1.634, -1.112, -5.5], [-0.776, -2.844, 7.414], [0.54, 0.217, 7.803], [-2.398, -0.133, 6.278], [-0.12, 3.19, 4.907], [3.657, -1.138, -0.005], [3.608, 2.182, -0.579], [-2.271, 4.022, -1.516], [-3.021, 3.054, -4.625], [-0.118, 4.567, -3.988], [-3.811, -2.559, -3.033], [-3.476, -1.497, 0.099], [-1.586, -4.009, -1.006], [0.305, -1.328, -7.06], [2.499, -2.948, -5.143], [3.118, 0.182, -6.112]]}